**Conformers, computed (isolated molecules, atoms numbered as in the SMILES, hydrogens last, from a machine-learned potential, ±0.4 kJ/mol)**

**C[C@H]1C[C@@H]2CCNCN[C@@H]2C1**

| conformer | shape | relative energy (kJ/mol) |
| --- | --- | --- |
| 1 | differs in other angles | 0.00 |
| 2 | differs in other angles | 0.38 |
| 3 | differs in other angles | 1.05 |
| 4 | differs in other angles | 1.46 |
| 5 | differs in other angles | 6.41 |

**C1C[C@@H]2CCN[C@@H]2N1**

| conformer | shape | relative energy (kJ/mol) |
| --- | --- | --- |
| 1 | differs in other angles | 0.00 |
| 2 | differs in other angles | 4.84 |
| 3 | differs in other angles | 13.79 |

**CC(=O)NC/C(CC#N)=N\O**

| conformer | shape | relative energy (kJ/mol) |
| --- | --- | --- |
| 1 | C1-C2-N4-C5 175°; C2-N4-C5-C6 -78°; N4-C5-C6-C7 13°; C5-C6-C7-C8 -63°; C6-N10-O11-H20 179° | 0.00 |
| 2 | C1-C2-N4-C5 -179°; C2-N4-C5-C6 78°; N4-C5-C6-C7 -9°; C5-C6-C7-C8 63°; C6-N10-O11-H20 -180° | 0.12 |
| 3 | C1-C2-N4-C5 174°; C2-N4-C5-C6 -67°; N4-C5-C6-C7 112°; C5-C6-C7-C8 60°; C6-N10-O11-H20 -177° | 1.38 |